**Computed conformers (isolated molecules, atoms numbered as in the SMILES, hydrogens last, machine-learned potential, ±0.1 kcal/mol)**

CC(C)(C)CC(=O)C[SiH3]

| conformer | shape | relative energy (kcal/mol) |
| --- | --- | --- |
| 1 | C1-C2-C5-C6 60°; C2-C5-C6-O7 6°; C5-C6-C8-Si9 95° | 0.00 |
| 2 | C1-C2-C5-C6 -176°; C2-C5-C6-O7 -80°; C5-C6-C8-Si9 88° | 0.21 |
| 3 | C1-C2-C5-C6 -175°; C2-C5-C6-O7 -80°; C5-C6-C8-Si9 -156° | 1.05 |
| 4 | C1-C2-C5-C6 -61°; C2-C5-C6-O7 0°; C5-C6-C8-Si9 180° | 1.08 |
| 5 | C1-C2-C5-C6 174°; C2-C5-C6-O7 77°; C5-C6-C8-Si9 169° | 1.10 |

C[C@@H]([C@H]1CCOCCCS1)n1cccn1

| conformer | shape | relative energy (kcal/mol) |
| --- | --- | --- |
| 1 | C1-C2-C3-C4 165°; C1-C2-N11-C12 126° | 0.00 |
| 2 | C1-C2-C3-C4 170°; C1-C2-N11-C12 112° | 0.26 |
| 3 | C1-C2-C3-C4 57°; C1-C2-N11-C12 136° | 0.31 |
| 4 | C1-C2-C3-C4 66°; C1-C2-N11-C12 140° | 0.88 |
| 5 | C1-C2-C3-C4 57°; C1-C2-N11-C12 134° | 1.47 |